# Bond lengths and angles of C[Si](C)(C)NN[C@H]1CCSC1 (computed, isolated molecules, atoms numbered as in the SMILES, hydrogens last)

{"bond": "C1-Si2", "length_angstrom": 1.867}
{"bond": "Si2-C3", "length_angstrom": 1.859}
{"bond": "Si2-C4", "length_angstrom": 1.865}
{"bond": "Si2-N5", "length_angstrom": 1.732}
{"bond": "N5-N6", "length_angstrom": 1.416}
{"bond": "N6-C7", "length_angstrom": 1.459}
{"bond": "C7-C8", "length_angstrom": 1.522}
{"bond": "C8-C9", "length_angstrom": 1.524}
{"bond": "C9-S10", "length_angstrom": 1.820}
{"bond": "S10-C11", "length_angstrom": 1.824}
{"bond": "C11-C7", "length_angstrom": 1.522}

{"angle": "C1-Si2-C3", "value_degrees": 109.1}
{"angle": "C1-Si2-C4", "value_degrees": 110.4}
{"angle": "C1-Si2-N5", "value_degrees": 111.6}
{"angle": "C3-Si2-C4", "value_degrees": 111.7}
{"angle": "C3-Si2-N5", "value_degrees": 108.6}
{"angle": "C4-Si2-N5", "value_degrees": 105.4}
{"angle": "Si2-N5-N6", "value_degrees": 116.1}
{"angle": "N5-N6-C7", "value_degrees": 112.7}
{"angle": "N6-C7-C8", "value_degrees": 108.4}
{"angle": "N6-C7-C11", "value_degrees": 110.2}
{"angle": "C8-C7-C11", "value_degrees": 106.2}
{"angle": "C7-C8-C9", "value_degrees": 106.6}
{"angle": "C8-C9-S10", "value_degrees": 105.6}
{"angle": "C9-S10-C11", "value_degrees": 94.1}